**Calculated enthalpies of isomers (gas phase, 298.15 K, from a machine-learned potential, ±1 kJ/mol)**

**C14H18O**

isomer: ΔH relative to the lowest isomer listed (kJ/mol)
COc1ccc([C@@H]2C[C@H]2C2CCC2)cc1: 0.0
COc1ccc([C@@H]2C[C@@H]2C2CCC2)cc1: 1.8

**C10H8BrClO**

O=C(/C=C/c1ccc(Cl)cc1)CBr: 0.0
O=C(/C=C\c1ccc(Cl)cc1)CBr: 21.6

**C15H21N3O**

O=C(c1nccnn1)[C@H]1CC[C@H]2CCCC[C@H]2CC1: 9.5
O=C(c1nccnn1)C1CC[C@@H]2CCCC[C@H]2CC1: 0.0
O=C(c1nccnn1)[C@@H]1CC[C@H]2CCCC[C@H]2CC1: 10.3